A distorted molecule, calculated positions (Å), displacements from the relaxed shape (Å), forces (eV/Å, ±0.009) and work on the way back, half of force times distance (eV). Atoms in the order of the SMILES, hydrogens last

CC(C)(C)/C=C\C(=O)CN

atom x y z dx dy dz Fx Fy Fz work
C1 -1.243 0.802 -1.601 0.008 -0.059 -0.166 3.435 3.270 17.881 1.567
C2 -1.258 -0.482 -0.775 -0.014 0.051 0.024 -1.613 -2.162 -0.143 0.046
C3 -0.209 -1.408 -1.538 -0.001 0.020 -0.054 0.452 -1.120 6.515 0.187
C4 -2.694 -1.057 -0.901 -0.065 0.103 0.083 8.660 -8.707 -6.142 0.985
C5 -1.148 -0.504 0.774 -0.168 -0.062 0.085 16.688 7.336 -9.812 2.046
C6 0.089 0.009 1.404 0.017 -0.005 0.012 -4.047 -1.011 -1.056 0.038
C7 1.336 0.631 0.912 -0.016 0.041 -0.010 0.597 -1.722 -4.869 0.016
O8 1.670 0.707 -0.334 0.012 -0.055 -0.091 -1.227 0.179 3.940 0.192
C9 2.315 0.970 1.951 0.000 -0.001 -0.089 1.888 -0.743 1.233 0.054
N10 3.604 1.554 1.570 0.024 0.025 -0.050 -3.649 2.815 3.085 0.086
H11 -1.562 0.763 -2.405 -0.057 -0.011 0.087 -5.115 -1.144 -13.564 0.438
H12 -1.972 1.504 -0.911 0.028 0.009 0.048 1.486 -1.070 -2.019 0.032
H13 -0.275 1.244 -1.445 0.003 -0.092 -0.095 0.357 0.332 -0.669 -0.017
H14 -0.551 -1.573 -2.460 -0.089 -0.042 0.080 -0.863 -0.199 -3.880 0.113
H15 0.804 -1.006 -1.374 0.016 -0.003 0.035 -0.607 -0.051 -0.751 0.018
H16 -0.206 -2.445 -1.026 -0.001 -0.022 0.012 -0.004 1.383 -0.700 0.019
H17 -2.676 -2.175 -0.539 -0.010 -0.015 0.011 -0.275 2.095 -0.243 0.016
H18 -2.853 -1.203 -2.008 0.014 0.039 0.036 -0.226 0.204 0.863 -0.018
H19 -3.396 -0.587 -0.573 0.004 -0.036 -0.064 -7.784 5.673 4.251 0.254
H20 -1.740 -0.727 1.366 0.054 0.089 0.061 -10.480 -4.160 9.238 0.186
H21 -0.007 0.009 2.483 0.002 0.053 0.012 0.298 -0.042 0.200 0.000
H22 2.516 0.138 2.668 0.027 0.061 0.024 -0.281 -0.006 -0.926 0.015
H23 1.817 1.610 2.606 0.016 -0.065 -0.092 -0.788 1.589 1.141 0.110
H24 4.052 0.934 1.048 0.020 0.048 0.065 2.438 -2.866 -3.073 0.144
H25 3.337 2.369 1.043 -0.072 0.007 -0.028 0.658 0.125 -0.498 0.016

Sum of the work: 6.543 eV. Energy above the relaxed shape: 5.939 eV